Calculated isomers (gas phase, 298.15 K)

**C5H8ClNO4 (±2 kJ/mol)**

isomer: enthalpy above the lowest of these (kJ/mol)
O=C(C[C@@H](O)CCl)C[N+](=O)[O-]: 333
CC(=O)O[C@@H](CCCl)[N+](=O)[O-]: 272
COC(=O)COC(=O)[C@@H](N)Cl: 33
COC(=O)COC(=O)NCCl: 2
COC(=O)CNC(=O)OCCl: 0

**C4H8O2S (±1.4 kJ/mol)**

OOC/C=C/CS: 393
C=CS(=O)(=O)CC: 156
CSCCOC=O: 71
O=C(O)CCCS: 0

**C12H16OS (±1 kJ/mol)**

S[C@H]1CC[C@H](Oc2ccccc2)CC1: 1
S[C@H]1CC[C@@H](Oc2ccccc2)CC1: 0

**C16H30N3O2P (±1.3 kJ/mol)**

CCC(=O)N[C@@H]1CC[C@H]([P@](C)CC(=O)NC2CCCCC2)N1: 11
CCC(=O)N[C@@H]1CC[C@@H]([P@@](C)CC(=O)NC2CCCCC2)N1: 7
CCC(=O)N[C@@H]1CC[C@H]([P@@](C)CC(=O)NC2CCCCC2)N1: 1
CCC(=O)N[C@@H]1CC[C@@H]([P@](C)CC(=O)NC2CCCCC2)N1: 0

**C12H22O2 (±1 kJ/mol)**

CC(C)(C)CCO[C@@H]1CCC[C@@H]1C=O: 3
CC(C)(C)CCO[C@@H]1CCC[C@H]1C=O: 0

**C5H5NO3 (±0.8 kJ/mol)**

N#C[C@@H]1C(=O)OC[C@H]1O: 3
N#C[C@@H]1C(=O)OC[C@@H]1O: 0